Geometry and vibrations, computed (gas phase, Å, at the energy minimum)

CC(=O)OCC(O)(O)CCl, C5H9ClO4:

19
C5H9ClO4
C 1.81 2.32 0.85
C 1.02 1.08 1.12
O 0.36 0.87 2.11
O 1.15 0.20 0.11
C 0.47 -1.04 0.27
C -0.95 -0.97 -0.30
O -1.51 -2.20 0.06
O -1.67 0.11 0.23
C -0.92 -0.78 -1.81
Cl -2.55 -0.91 -2.50
H 1.49 2.76 -0.09
H 1.67 3.03 1.66
H 2.87 2.07 0.76
H 1.05 -1.78 -0.27
H 0.41 -1.31 1.32
H -2.37 -2.25 -0.36
H -1.50 0.15 1.17
H -0.31 -1.56 -2.26
H -0.53 0.20 -2.06

Frequencies (harmonic, cm-1): 38, 57, 82, 88, 136, 185, 243, 272, 327, 380, 388, 395, 440, 505, 559, 594, 629, 671, 785, 832, 859, 917, 974, 1007, 1066, 1074, 1111, 1124, 1184, 1255, 1271, 1300, 1307, 1366, 1403, 1420, 1457, 1479, 1484, 1488, 1498, 1797, 3068, 3093, 3106, 3143, 3158, 3179, 3186, 3780, 3782
Zero-point energy: 4.026 eV
Entropy at 298.15 K (vibrations below 60 cm^-1 counted as 60): 441.9 J/(mol K)
Rotational constants (GHz): 2.323, 0.594, 0.555

CC[C@@](NC(=O)c1nnc(S)o1)(C(C)=O)c1nnno1, C9H10N6O4S:

30
C9H10N6O4S
C -0.78 2.08 1.59
C 0.50 1.72 0.84
C 0.22 0.88 -0.42
N -0.45 -0.36 -0.12
C 0.17 -1.36 0.55
O 1.31 -1.31 0.97
C -0.69 -2.55 0.73
N -1.90 -2.72 0.33
N -2.28 -4.00 0.72
C -1.24 -4.49 1.33
S -1.11 -6.06 2.04
O -0.19 -3.63 1.38
C -0.72 1.67 -1.37
C -0.27 3.03 -1.82
O -1.79 1.19 -1.68
C 1.51 0.61 -1.14
N 2.58 1.33 -1.11
N 3.44 0.69 -1.98
N 2.92 -0.33 -2.49
O 1.60 -0.42 -1.96
H -1.45 2.70 0.99
H -1.32 1.19 1.89
H -0.53 2.64 2.49
H 1.04 2.61 0.54
H 1.17 1.14 1.47
H -1.37 -0.50 -0.51
H 0.15 -5.87 2.45
H -0.83 3.31 -2.70
H -0.49 3.74 -1.02
H 0.80 3.06 -2.00

Frequencies (harmonic, cm-1): 26, 34, 46, 62, 75, 90, 94, 113, 124, 128, 134, 155, 171, 187, 225, 260, 273, 290, 326, 337, 346, 357, 407, 486, 514, 524, 566, 582, 606, 664, 681, 688, 694, 702, 766, 789, 799, 838, 939, 947, 960, 974, 979, 988, 1012, 1017, 1040, 1059, 1060, 1082, 1129, 1150, 1176, 1225, 1248, 1265, 1323, 1367, 1372, 1394, 1404, 1427, 1436, 1474, 1486, 1500, 1508, 1514, 1515, 1543, 1572, 1590, 1756, 1784, 2719, 3044, 3052, 3080, 3110, 3129, 3131, 3136, 3173, 3549
Zero-point energy: 5.672 eV
Entropy at 298.15 K (vibrations below 60 cm^-1 counted as 60): 608.9 J/(mol K)
Rotational constants (GHz): 0.587, 0.172, 0.153

N#C[C@@](N)(Br)CCCO, C5H9BrN2O:

18
C5H9BrN2O
N -1.21 2.45 1.61
C -0.86 2.01 0.60
C -0.43 1.40 -0.66
N -1.56 1.04 -1.43
Br 0.69 2.84 -1.55
C 0.50 0.22 -0.41
C -0.17 -0.90 0.38
C 0.82 -2.01 0.70
O 1.92 -1.55 1.48
H -2.19 1.81 -1.59
H -1.28 0.64 -2.32
H 1.38 0.57 0.11
H 0.82 -0.15 -1.39
H -1.01 -1.32 -0.18
H -0.57 -0.50 1.31
H 1.26 -2.40 -0.22
H 0.31 -2.83 1.20
H 1.59 -1.33 2.35

Frequencies (harmonic, cm-1): 38, 79, 106, 145, 175, 194, 265, 274, 287, 308, 353, 387, 457, 490, 591, 692, 777, 791, 815, 907, 935, 1023, 1069, 1091, 1110, 1147, 1238, 1274, 1319, 1331, 1378, 1392, 1406, 1421, 1486, 1502, 1518, 1667, 2292, 3029, 3036, 3052, 3089, 3098, 3132, 3524, 3619, 3841
Zero-point energy: 3.915 eV
Entropy at 298.15 K (vibrations below 60 cm^-1 counted as 60): 432.9 J/(mol K)
Rotational constants (GHz): 1.637, 0.585, 0.534

C[Si](C)(C)[C@@H]1[C@@H](S)COC[C@]1(C#N)OC(F)(F)F, C10H16F3NO2SSi:

34
C10H16F3NO2SSi
C 1.10 -1.42 2.00
Si 0.54 0.31 1.58
C -0.33 1.12 3.02
C 2.05 1.35 1.21
C -0.67 0.24 0.07
C -1.48 -1.07 0.02
S -2.51 -1.33 1.50
C -2.36 -1.15 -1.22
O -1.59 -1.02 -2.40
C -0.97 0.23 -2.46
C 0.01 0.45 -1.29
C 0.49 1.84 -1.40
N 0.76 2.96 -1.51
O 1.11 -0.49 -1.30
C 1.82 -0.71 -2.42
F 2.95 -1.29 -2.06
F 1.19 -1.53 -3.27
F 2.10 0.41 -3.09
H 1.60 -1.88 1.15
H 1.82 -1.37 2.82
H 0.28 -2.06 2.31
H -0.76 2.08 2.73
H 0.38 1.31 3.82
H -1.13 0.49 3.42
H 1.81 2.40 1.03
H 2.70 1.30 2.09
H 2.62 0.99 0.36
H -1.38 1.07 0.18
H -0.80 -1.92 0.01
H -3.21 -0.19 1.39
H -2.86 -2.11 -1.27
H -3.12 -0.35 -1.18
H -0.46 0.30 -3.41
H -1.71 1.04 -2.40

Frequencies (harmonic, cm-1): 45, 49, 53, 81, 96, 117, 122, 138, 146, 166, 172, 183, 191, 198, 209, 221, 224, 232, 239, 259, 301, 335, 367, 391, 398, 434, 452, 474, 543, 557, 582, 591, 632, 645, 688, 696, 700, 718, 725, 765, 780, 788, 821, 864, 870, 876, 899, 936, 964, 987, 1000, 1069, 1085, 1102, 1140, 1164, 1191, 1211, 1222, 1244, 1265, 1271, 1287, 1290, 1299, 1300, 1320, 1345, 1366, 1386, 1423, 1458, 1463, 1464, 1470, 1474, 1482, 1494, 1505, 2287, 2688, 2982, 3000, 3011, 3028, 3030, 3031, 3072, 3102, 3109, 3111, 3124, 3132, 3134, 3136, 3136
Zero-point energy: 6.932 eV
Entropy at 298.15 K (vibrations below 60 cm^-1 counted as 60): 615.0 J/(mol K)
Rotational constants (GHz): 0.464, 0.302, 0.249

C[Si](C)(C)[C@@H]1[C@H](S)COC[C@]1(C#N)OC(F)(F)F, C10H16F3NO2SSi:

34
C10H16F3NO2SSi
C -1.41 -1.20 -1.80
Si -0.98 0.47 -1.08
C -2.56 1.46 -0.99
C 0.20 1.28 -2.28
C -0.33 0.39 0.75
C 0.59 1.55 1.22
S -0.12 3.17 0.79
C 1.99 1.39 0.65
O 2.54 0.13 1.02
C 1.79 -0.95 0.55
C 0.39 -0.90 1.18
C 0.51 -0.92 2.66
N 0.58 -0.89 3.81
O -0.47 -1.99 0.80
C -0.00 -3.25 0.79
F -1.04 -4.06 0.68
F 0.68 -3.56 1.88
F 0.80 -3.48 -0.26
H -0.54 -1.85 -1.92
H -1.83 -1.02 -2.79
H -2.15 -1.73 -1.21
H -2.40 2.49 -0.68
H -3.27 1.00 -0.29
H -3.03 1.47 -1.97
H -0.31 1.35 -3.24
H 1.11 0.69 -2.44
H 0.48 2.29 -1.98
H -1.25 0.44 1.34
H 0.66 1.51 2.31
H 0.73 3.87 1.55
H 2.66 2.14 1.06
H 1.98 1.49 -0.44
H 2.33 -1.85 0.85
H 1.68 -0.93 -0.54

Frequencies (harmonic, cm-1): 38, 55, 66, 73, 114, 120, 133, 135, 153, 174, 178, 190, 194, 203, 220, 235, 237, 238, 260, 269, 296, 316, 336, 361, 393, 429, 462, 477, 512, 555, 567, 632, 638, 670, 688, 695, 701, 709, 739, 752, 787, 794, 839, 867, 870, 879, 898, 912, 936, 972, 1000, 1038, 1112, 1130, 1140, 1152, 1197, 1202, 1233, 1251, 1268, 1288, 1292, 1295, 1301, 1313, 1321, 1338, 1368, 1398, 1420, 1458, 1461, 1464, 1470, 1475, 1483, 1499, 1506, 2287, 2703, 3018, 3024, 3025, 3029, 3030, 3057, 3070, 3100, 3105, 3110, 3127, 3130, 3131, 3136, 3144
Zero-point energy: 6.947 eV
Entropy at 298.15 K (vibrations below 60 cm^-1 counted as 60): 610.8 J/(mol K)
Rotational constants (GHz): 0.507, 0.287, 0.230

C=C[C@@H](O/C=C/C(F)F)C(C)(C)C, C10H16F2O:

29
C10H16F2O
C 2.50 0.31 0.19
C 1.34 0.96 0.17
C -0.02 0.31 0.12
O 0.08 -1.09 -0.17
C 0.26 -1.45 -1.45
C 0.47 -0.68 -2.52
C 0.62 -1.31 -3.85
F -0.34 -0.84 -4.71
F 1.81 -0.98 -4.41
C -0.82 0.44 1.43
C -0.96 1.92 1.78
C -2.22 -0.14 1.19
C -0.14 -0.31 2.56
H 2.53 -0.77 0.15
H 3.43 0.84 0.23
H 1.33 2.04 0.20
H -0.61 0.78 -0.68
H 0.21 -2.53 -1.55
H 0.57 0.40 -2.47
H 0.54 -2.39 -3.82
H -1.64 2.03 2.63
H -1.37 2.49 0.95
H 0.00 2.35 2.07
H -2.73 0.39 0.39
H -2.82 -0.05 2.10
H -2.16 -1.20 0.93
H 0.86 0.09 2.75
H -0.05 -1.37 2.34
H -0.72 -0.20 3.48

Frequencies (harmonic, cm-1): 38, 49, 62, 91, 101, 116, 192, 220, 228, 248, 263, 270, 285, 331, 345, 352, 390, 426, 444, 488, 505, 597, 610, 636, 684, 812, 823, 906, 951, 953, 957, 965, 970, 976, 1001, 1026, 1055, 1058, 1070, 1086, 1126, 1180, 1235, 1243, 1267, 1283, 1297, 1320, 1358, 1367, 1371, 1384, 1402, 1404, 1430, 1445, 1451, 1485, 1495, 1497, 1508, 1515, 1530, 1693, 1715, 3002, 3028, 3031, 3039, 3095, 3101, 3104, 3112, 3117, 3126, 3129, 3156, 3172, 3182, 3221, 3250
Zero-point energy: 6.661 eV
Entropy at 298.15 K (vibrations below 60 cm^-1 counted as 60): 506.3 J/(mol K)
Rotational constants (GHz): 1.443, 0.367, 0.335